# Calculated geometry (gas phase, Å, at the energy minimum)

35
C12H21NS
C 1.6011 0.7991 -1.1522
H -0.4092 -2.6500 -1.9133
H -0.2528 -0.3823 2.3335
H -1.9168 -1.2615 1.2268
H -2.1553 -1.3501 -1.6553
C -0.2253 -0.4533 0.2122
H 3.6131 0.9372 1.1028
N -1.9752 -1.8036 -0.7708
H -0.1047 1.1997 1.5969
H -2.6802 0.6327 -2.0326
C 2.5766 1.2676 1.2021
H -3.7316 -0.0361 0.1411
H 2.5888 2.0864 1.9243
H -3.1982 2.0496 -1.1383
C -2.7179 0.3712 0.1322
C -0.7329 -2.5904 -0.8740
C -1.7422 -0.7851 0.2554
H -0.9023 -3.6101 -0.5292
H 1.2997 2.5563 0.0432
C 1.7587 0.1056 1.7737
H 2.9146 2.3957 -0.5826
H 0.3795 -2.3730 0.9798
H 2.2217 -0.0992 -1.1051
H -2.6126 1.0185 1.0038
H -0.1237 -0.1923 -1.9119
C 0.1248 0.3956 -1.0229
H 1.9397 0.0656 2.8493
C 0.3142 -1.8821 0.0065
H 2.1403 -0.8371 1.3795
C 0.2472 0.1665 1.5305
S -0.8586 1.9269 -1.1546
C 2.0946 1.8316 -0.1357
H 1.7272 1.2072 -2.1564
H 1.3070 -1.9132 -0.4393
C -2.5094 1.2062 -1.1196

Structure: C1CC[C@@H]2SCC[C@H]3NCC[C@@]23CC1

35
C12H21NS
H 2.1382 -1.2249 2.0802
H 2.2375 -2.7617 -1.4750
C 1.2050 -1.3129 1.5207
H 0.9390 0.8288 -1.5467
S 0.8559 1.2948 2.3056
H 0.4194 -2.9255 0.2983
H 2.6674 -1.2015 -0.8260
C 0.7347 -1.2942 -1.8150
H 0.4407 -1.6173 2.2386
C -1.1457 1.4480 0.2873
H -1.4691 1.3864 1.3340
H -2.8740 -0.5595 -1.4425
C 1.3622 -2.3936 0.4358
H 0.0477 2.8339 -0.8397
H -1.7119 -0.9191 1.3204
H -1.0183 3.5793 0.3355
H 1.1237 -1.1948 -2.8307
C -0.3549 2.7295 0.1678
C 0.1642 0.0681 -1.4112
C 0.8822 0.0656 0.9654
H -0.6421 0.3259 -2.0992
C 0.7962 2.7479 1.2086
C -0.3505 0.1565 0.0347
H -3.0392 1.9132 -0.3419
H 1.7408 0.3775 0.3668
H 1.7621 2.8102 0.7081
H -0.0793 -2.0217 -1.8816
H -1.3439 -1.8213 -0.1460
C -1.5148 -0.8252 0.2515
C 1.8345 -1.9018 -0.9362
N -2.2867 1.2940 -0.6093
H 2.0702 -3.1367 0.8061
H -3.6141 -0.2290 0.1208
C -2.6947 -0.1254 -0.4580
H 0.7173 3.6062 1.8727

Structure: C1CC[C@@H]2SCC[C@H]3NCC[C@]23CC1

25
C11H12FN
H -0.6115 2.3801 -0.7395
H -0.7172 -1.8006 -1.6331
C -3.2753 0.2875 -0.8723
C 1.0055 0.2769 -1.3452
C -0.4935 0.2923 -1.2071
C -2.5537 1.4632 -0.7061
C 1.4418 0.3431 1.1475
C 1.5756 -1.6299 2.6187
H 3.1924 -0.3869 2.1623
C -2.6085 -0.8875 -1.2061
H -3.0638 2.3809 -0.4492
H 1.9800 0.3260 3.2270
H -4.3484 0.2846 -0.7460
N 1.1259 -2.6788 2.8014
H 0.3718 0.4470 1.3333
H 1.3763 1.2960 -1.4522
C 1.6935 -0.3871 -0.1497
C 2.1219 -0.3022 2.3493
H -3.1633 -1.8055 -1.3396
H 2.7719 -0.4345 -0.3170
F 1.9621 1.6323 1.0516
C -1.2290 -0.8827 -1.3712
C -1.1715 1.4629 -0.8720
H 1.3310 -1.4111 -0.0363
H 1.2861 -0.2659 -2.2487

Structure: N#CC[C@@H](F)CCc1ccccc1

28
C10H14N2O2
H -2.1026 -1.6722 1.3461
C 0.9346 1.7541 -0.2804
H -0.1609 1.6398 -2.1217
O -0.7188 -1.2521 -0.9734
H -0.9409 -3.7824 1.8638
C -0.4775 -3.0768 1.1767
C -1.0125 -1.6667 1.3993
H -0.7188 -1.2768 2.3734
C -0.0696 4.2718 -0.0018
H -1.0758 3.9630 -1.8715
C 1.2175 2.5789 0.8085
C -0.1826 -2.5747 -1.1260
H 1.8679 2.2183 1.5974
O 0.8720 -0.5279 0.5712
C 1.5003 0.3638 -0.3466
N -0.7044 -3.5288 -0.1962
H -1.6970 -3.6455 -0.3590
C -0.4981 -0.7319 0.3187
C 0.0933 2.2535 -1.2671
H 0.5977 -3.0975 1.3567
H -0.4284 -2.8641 -2.1430
N 0.7364 3.8122 0.9614
C -0.4182 3.5376 -1.1277
H -1.0288 0.2219 0.3269
H 1.4149 -0.0227 -1.3639
H -0.4505 5.2751 0.1379
H 2.5496 0.3639 -0.0584
H 0.9012 -2.5338 -1.0013

Structure: c1cncc(CO[C@@H]2CCNCO2)c1

17
C7H10
H -0.6712 -1.7945 1.8873
C -1.3163 1.5925 -0.9320
H -2.3782 -0.2452 -0.6610
H 0.7092 1.3662 0.5487
C -1.2174 2.7096 -1.3826
H -1.7092 -2.1392 0.4959
H 0.0321 -2.4248 0.4105
C -0.5198 -0.3559 0.3131
H 1.7163 0.0035 -1.2822
H -1.1268 3.6905 -1.7773
C -1.4564 0.2695 -0.4208
H 1.0310 0.0738 1.6991
H 2.8694 0.2494 0.0315
C 1.9266 -0.2239 -0.2380
C -0.7374 -1.7554 0.7986
C 0.7931 0.2855 0.6539
H 2.0550 -1.3017 -0.1449

Structure: C#C/C=C(/C)CC

14
C6H4BrNO2
C -1.7441 0.4979 0.7048
C -1.5022 -1.3462 -0.5906
H 0.0041 1.6873 1.1408
O 2.6201 -0.4936 -0.8915
Br -2.8857 1.6278 1.7033
N -2.3037 -0.5414 0.1214
C 0.4204 -0.0255 -0.1062
H 3.2488 1.3752 0.2470
C -0.3906 0.8199 0.6375
O 2.2981 1.3097 0.4014
C 1.8832 0.2126 -0.2553
C -0.1420 -1.1329 -0.7357
H 0.4777 -1.7981 -1.3174
H -1.9841 -2.1927 -1.0593

Structure: O=C(O)c1ccnc(Br)c1